Acidities of COCc1conc1O, calculated (isolated molecules, 298.15 K, ±0.5 kcal/mol):

ion formed: atom, deprotonation enthalpy (kcal/mol)
- COCc1conc1[O-]: O, 339.4